**Conformers, calculated (isolated molecules, atoms numbered as in the SMILES, hydrogens last, from a machine-learned potential, ±0.1 kcal/mol)**

C=C[C@H](C#CC)N/C=C/CN

{"conformer": "1", "shape": "C1-C2-C3-C4 -1°; C2-C3-N7-C8 -167°; C3-N7-C8-C9 -144°; C8-C9-C10-N11 117°; C9-C10-N11-H24 -63°", "energy_above_the_lowest_kcal_per_mol": 0.00}
{"conformer": "2", "shape": "C1-C2-C3-C4 136°; C2-C3-N7-C8 -168°; C3-N7-C8-C9 -142°; C8-C9-C10-N11 -117°; C9-C10-N11-H24 -65°", "energy_above_the_lowest_kcal_per_mol": 0.77}
{"conformer": "3", "shape": "C1-C2-C3-C4 -120°; C2-C3-N7-C8 -67°; C3-N7-C8-C9 -16°; C8-C9-C10-N11 -122°; C9-C10-N11-H24 180°", "energy_above_the_lowest_kcal_per_mol": 0.90}
{"conformer": "4", "shape": "C1-C2-C3-C4 -124°; C2-C3-N7-C8 -163°; C3-N7-C8-C9 -15°; C8-C9-C10-N11 -121°; C9-C10-N11-H24 63°", "energy_above_the_lowest_kcal_per_mol": 0.97}
{"conformer": "5", "shape": "C1-C2-C3-C4 -117°; C2-C3-N7-C8 -66°; C3-N7-C8-C9 -14°; C8-C9-C10-N11 118°; C9-C10-N11-H24 -63°", "energy_above_the_lowest_kcal_per_mol": 0.99}

CO[C@H]1CC[C@H](Cl)c2nnc(C(=O)O)c(C(N)=O)c21

{"conformer": "1", "shape": "C1-O2-C3-C4 88°; N10-C11-C12-O13 179°; C11-C12-O14-H29 0°; C11-C15-C16-N17 69°; C15-C16-N17-H30 -28°; hydrogen bond O14-H···N10 1.92 Å", "energy_above_the_lowest_kcal_per_mol": 0.00}
{"conformer": "2", "shape": "C1-O2-C3-C4 95°; N10-C11-C12-O13 -175°; C11-C12-O14-H29 -1°; C11-C15-C16-N17 -87°; C15-C16-N17-H30 169°; hydrogen bond O14-H···N10 1.96 Å", "energy_above_the_lowest_kcal_per_mol": 1.33}
{"conformer": "3", "shape": "C1-O2-C3-C4 167°; N10-C11-C12-O13 -172°; C11-C12-O14-H29 -2°; C11-C15-C16-N17 -96°; C15-C16-N17-H30 168°; hydrogen bond O14-H···N10 1.97 Å", "energy_above_the_lowest_kcal_per_mol": 1.77}
{"conformer": "4", "shape": "C1-O2-C3-C4 -64°; N10-C11-C12-O13 -169°; C11-C12-O14-H29 -2°; C11-C15-C16-N17 -106°; C15-C16-N17-H30 171°; hydrogen bond O14-H···N10 1.98 Å", "energy_above_the_lowest_kcal_per_mol": 4.09}
{"conformer": "5", "shape": "C1-O2-C3-C4 75°; N10-C11-C12-O13 133°; C11-C12-O14-H29 179°; C11-C15-C16-N17 125°; C15-C16-N17-H30 -172°; hydrogen bond N17-H···O2 2.24 Å", "energy_above_the_lowest_kcal_per_mol": 4.16}

COS(=O)(=O)c1cccc(B(O)O)c1

{"conformer": "1", "shape": "C1-O2-S3-O4 41°; O2-S3-C6-C7 -72°; C9-C10-B11-O12 9°; C10-B11-O12-H21 -179°; C10-B11-O13-H22 3°", "energy_above_the_lowest_kcal_per_mol": 0.00}
{"conformer": "2", "shape": "C1-O2-S3-O4 40°; O2-S3-C6-C7 -77°; C9-C10-B11-O12 177°; C10-B11-O12-H21 179°; C10-B11-O13-H22 -180°", "energy_above_the_lowest_kcal_per_mol": 1.82}
{"conformer": "3", "shape": "C1-O2-S3-O4 42°; O2-S3-C6-C7 104°; C9-C10-B11-O12 0°; C10-B11-O12-H21 180°; C10-B11-O13-H22 -180°", "energy_above_the_lowest_kcal_per_mol": 1.94}
{"conformer": "4", "shape": "C1-O2-S3-O4 -172°; O2-S3-C6-C7 -106°; C9-C10-B11-O12 -149°; C10-B11-O12-H21 5°; C10-B11-O13-H22 5°", "energy_above_the_lowest_kcal_per_mol": 3.31}

CC/C(=N/CCF)OC

{"conformer": "1", "shape": "C1-C2-C3-N4 0°; C3-N4-C5-C6 -180°; N4-C5-C6-F7 180°; C2-C3-O8-C9 0°", "energy_above_the_lowest_kcal_per_mol": 0.00}
{"conformer": "2", "shape": "C1-C2-C3-N4 1°; C3-N4-C5-C6 169°; N4-C5-C6-F7 -70°; C2-C3-O8-C9 4°", "energy_above_the_lowest_kcal_per_mol": 0.48}
{"conformer": "3", "shape": "C1-C2-C3-N4 -1°; C3-N4-C5-C6 -87°; N4-C5-C6-F7 -177°; C2-C3-O8-C9 4°", "energy_above_the_lowest_kcal_per_mol": 0.88}
{"conformer": "4", "shape": "C1-C2-C3-N4 -98°; C3-N4-C5-C6 179°; N4-C5-C6-F7 -180°; C2-C3-O8-C9 19°", "energy_above_the_lowest_kcal_per_mol": 0.98}
{"conformer": "5", "shape": "C1-C2-C3-N4 -1°; C3-N4-C5-C6 -82°; N4-C5-C6-F7 -65°; C2-C3-O8-C9 4°", "energy_above_the_lowest_kcal_per_mol": 1.58}

CN[C@H]1CCC[C@@H]2[C@H]1SC[C@H]2S(N)(=O)=O

{"conformer": "1", "shape": "C1-N2-C3-C4 170°; C10-C11-S12-N13 -64°; C11-S12-N13-H32 -113°; N2 on C3 equatorial; C11 on C7 equatorial; S9 on C8 axial", "energy_above_the_lowest_kcal_per_mol": 0.00}
{"conformer": "2", "shape": "C1-N2-C3-C4 170°; C10-C11-S12-N13 -174°; C11-S12-N13-H32 114°; N2 on C3 equatorial; C11 on C7 equatorial; S9 on C8 axial", "energy_above_the_lowest_kcal_per_mol": 0.48}
{"conformer": "3", "shape": "C1-N2-C3-C4 169°; C10-C11-S12-N13 53°; C11-S12-N13-H32 -111°; N2 on C3 equatorial; C11 on C7 equatorial; S9 on C8 axial", "energy_above_the_lowest_kcal_per_mol": 0.79}
{"conformer": "4", "shape": "C1-N2-C3-C4 64°; C10-C11-S12-N13 -64°; C11-S12-N13-H32 -112°; N2 on C3 equatorial; C11 on C7 equatorial; S9 on C8 axial", "energy_above_the_lowest_kcal_per_mol": 1.51}
{"conformer": "5", "shape": "C1-N2-C3-C4 64°; C10-C11-S12-N13 55°; C11-S12-N13-H32 121°; N2 on C3 equatorial; C11 on C7 equatorial; S9 on C8 axial", "energy_above_the_lowest_kcal_per_mol": 1.67}

CN[C@H]1CCC[C@@H]2[C@H]1SC[C@@H]2S(N)(=O)=O

{"conformer": "1", "shape": "C1-N2-C3-C4 168°; C10-C11-S12-N13 67°; C11-S12-N13-H32 -121°; N2 on C3 equatorial; C11 on C7 equatorial; S9 on C8 axial", "energy_above_the_lowest_kcal_per_mol": 0.00}
{"conformer": "2", "shape": "C1-N2-C3-C4 66°; C10-C11-S12-N13 69°; C11-S12-N13-H32 -124°; N2 on C3 equatorial; C11 on C7 equatorial; S9 on C8 axial", "energy_above_the_lowest_kcal_per_mol": 0.71}
{"conformer": "3", "shape": "C1-N2-C3-C4 178°; C10-C11-S12-N13 -176°; C11-S12-N13-H32 -116°; N2 on C3 equatorial; C11 on C7 equatorial; S9 on C8 axial", "energy_above_the_lowest_kcal_per_mol": 0.79}
{"conformer": "4", "shape": "C1-N2-C3-C4 67°; C10-C11-S12-N13 69°; C11-S12-N13-H32 112°; N2 on C3 equatorial; C11 on C7 equatorial; S9 on C8 axial", "energy_above_the_lowest_kcal_per_mol": 0.81}
{"conformer": "5", "shape": "C1-N2-C3-C4 168°; C10-C11-S12-N13 -51°; C11-S12-N13-H32 119°; N2 on C3 equatorial; C11 on C7 equatorial; S9 on C8 axial", "energy_above_the_lowest_kcal_per_mol": 0.86}